# Tautomeric equilibria, computed (gas phase, 298.15 K, from a machine-learned potential, ±0.5 kcal/mol)

tautomer A: tautomer B; ΔH (A to B) (kcal/mol); ΔG (A to B) (kcal/mol)
N=C(O)c1cc2ccc(Cl)cc2o1: NC(=O)c1cc2ccc(Cl)cc2o1; -11.7; -12.3
C=C(O)OCC1CO1: CC(=O)OCC1CO1; -25.1; -26.8
O=C(O)C1C=c2cccc(Br)c2=N1: O=C(O)c1cc2cccc(Br)c2[nH]1; -34.6; -34.5
OC(O)=C1C=c2cccc(Br)c2=N1: O=C(O)c1cc2cccc(Br)c2[nH]1; -32.6; -32.9
CC(O)=CCC(C)N=C(C)O: CC(=O)CCC(C)NC(C)=O; -21.7; -23.4
C=C(O)CCC(C)N=C(C)O: CC(=O)CCC(C)NC(C)=O; -25.7; -27.6
C=C(O)NC(C)CC=C(C)O: CC(=O)CCC(C)NC(C)=O; -34.1; -36.3
CC(=O)CCC(C)N=C(C)O: CC(=O)CCC(C)NC(C)=O; -14.3; -14.9